## Torsional profiles of c1coc([C@@H]2CS2)c1 (computed, gas phase, the rest relaxed at each angle, atoms numbered as in the SMILES, hydrogens last, machine-learned potential, ±0.4 kJ/mol)

O3-C4-C5-C6 angle (degrees)	relative energy (kJ/mol)
-165	3.3
-150	4.1
-135	3.9
-120	2.8
-105	2.1
-90	2.7
-75	4.6
-60	7.0
-45	8.4
-30	7.7
-15	5.1
0	2.0
15	0.0
30	0.3
45	2.9
60	7.1
75	11.4
90	13.8
105	13.2
120	10.0
135	5.9
150	2.7
165	1.6
180	2.1